**Tautomeric equilibria (calculated, isolated molecules, 298.15 K, from a machine-learned potential, ±0.013 eV)**

tautomer A,tautomer B,ΔH (A to B) (eV),ΔG (A to B) (eV)
COC(O)=CPCl,COC(=O)CPCl,-1.055,-1.057
COPC=C(O)O,COPCC(=O)O,-0.783,-0.813
CPC(=N)O,CPC(N)=O,-0.534,-0.561
CPC=C(O)O,CPCC(=O)O,-0.880,-0.887
CPN=C(C)O,CPNC(C)=O,-0.535,-0.536
C=C(O)NPC,CPNC(C)=O,-1.010,-1.033
CS(=O)PCC=C(O)O,CS(=O)PCCC(=O)O,-0.671,-0.726